Tautomeric equilibria (computed, isolated molecules, 298.15 K, ±0.016 eV):

tautomer A	tautomer B	ΔH (A to B) (eV)	ΔG (A to B) (eV)
OC1=CC(S)CN1O	O=C1CC(S)CN1O	-0.885	-0.890
O=c1ccc2ccc[nH]c-2c1	Oc1ccc2cccnc2c1	-0.607	-0.598
O=C1C=Cc2cccnc2C1	Oc1ccc2cccnc2c1	-0.406	-0.375
C=C(O)OCC=CN	CC(=O)OCC=CN	-1.240	-1.235
CC(=O)OCCC=N	CC(=O)OCC=CN	-0.055	-0.026
C=C(O)OCCC=N	CC(=O)OCC=CN	-1.094	-1.146
OC(O)=CCC(F)Cl	O=C(O)CCC(F)Cl	-1.092	-1.064